Electron affinities of radicals (calculated, isolated molecules, 298.15 K, machine-learned potential, ±2 kJ/mol)

radical                   anion                      electron affinity (kJ/mol)
Nc1cccc(C(=O)[CH]F)c1     Nc1cccc(C(=O)[CH-]F)c1     194
[NH]c1cccc(C(=O)CF)c1     [NH-]c1cccc(C(=O)CF)c1     209
[O]C(=O)c1nccc(C(=O)O)n1  O=C(O)c1ccnc(C(=O)[O-])n1  391
[O]C(=O)c1ccnc(C(=O)O)n1  O=C([O-])c1ccnc(C(=O)O)n1  433